# Bonds broken and formed (calculated, isolated molecules, 298.15 K, bond dissociation enthalpies in kcal/mol, ±0.5 kcal/mol)

NC(=O)Nc1cccs1 + C (methane) → CC(=O)Nc1cccs1 (2-acetamidothiophene) + N (ammonia)
Broken: C-N in NC(=O)Nc1cccs1 98.2, C-H in C (methane) 104.7
Formed: C-C in CC(=O)Nc1cccs1 (2-acetamidothiophene) 89.8, N-H in N (ammonia) 107.2
ΔH = 202.9 - 197.0 = 5.9 kcal/mol